Calculated bond lengths and angles (isolated molecules, atoms numbered as in the SMILES, hydrogens last)

C=C(/C=C/Cc1ccccc1)c1ccncc1

| bond | length (Å) |
| --- | --- |
| C1=C2 | 1.343 |
| C2-C3 | 1.464 |
| C3=C4 | 1.339 |
| C4-C5 | 1.505 |
| C5-C6 | 1.502 |
| C6:C7 | 1.394 |
| C7:C8 | 1.391 |
| C8:C9 | 1.391 |
| C9:C10 | 1.391 |
| C10:C11 | 1.391 |
| C2-C12 | 1.483 |
| C12:C13 | 1.395 |
| C13:C14 | 1.388 |
| C14:N15 | 1.337 |
| N15:C16 | 1.334 |
| C16:C17 | 1.390 |
| C11:C6 | 1.394 |
| C17:C12 | 1.393 |
| C1-H18 | 1.081 |
| C1-H19 | 1.081 |
| C3-H20 | 1.084 |
| C4-H21 | 1.084 |
| C5-H22 | 1.093 |
| C5-H23 | 1.094 |
| C7-H24 | 1.083 |
| C8-H25 | 1.081 |
| C9-H26 | 1.081 |
| C10-H27 | 1.081 |
| C11-H28 | 1.083 |
| C13-H29 | 1.081 |
| C14-H30 | 1.082 |
| C16-H31 | 1.083 |
| C17-H32 | 1.081 |

| angle | value (degrees) |
| --- | --- |
| C1-C2-C3 | 120.2 |
| C1-C2-C12 | 119.7 |
| C3-C2-C12 | 120.1 |
| C2-C3-C4 | 125.5 |
| C3-C4-C5 | 125.2 |
| C4-C5-C6 | 114.5 |
| C5-C6-C7 | 120.6 |
| C5-C6-C11 | 120.7 |
| C7-C6-C11 | 118.7 |
| C6-C7-C8 | 120.8 |
| C7-C8-C9 | 120.1 |
| C8-C9-C10 | 119.6 |
| C9-C10-C11 | 120.1 |
| C10-C11-C6 | 120.8 |

C=C(/C=C\Cc1ccccc1)c1ccncc1

| bond | length (Å) |
| --- | --- |
| C1=C2 | 1.340 |
| C2-C3 | 1.478 |
| C3=C4 | 1.338 |
| C4-C5 | 1.502 |
| C5-C6 | 1.510 |
| C6:C7 | 1.393 |
| C7:C8 | 1.392 |
| C8:C9 | 1.389 |
| C9:C10 | 1.392 |
| C10:C11 | 1.389 |
| C2-C12 | 1.481 |
| C12:C13 | 1.395 |
| C13:C14 | 1.390 |
| C14:N15 | 1.334 |
| N15:C16 | 1.337 |
| C16:C17 | 1.387 |
| C11:C6 | 1.396 |
| C17:C12 | 1.396 |
| C1-H18 | 1.080 |
| C1-H19 | 1.081 |
| C3-H20 | 1.085 |
| C4-H21 | 1.085 |
| C5-H22 | 1.089 |
| C5-H23 | 1.092 |
| C7-H24 | 1.083 |
| C8-H25 | 1.081 |
| C9-H26 | 1.081 |
| C10-H27 | 1.081 |
| C11-H28 | 1.083 |
| C13-H29 | 1.081 |
| C14-H30 | 1.083 |
| C16-H31 | 1.082 |
| C17-H32 | 1.081 |

| angle | value (degrees) |
| --- | --- |
| C1-C2-C3 | 122.2 |
| C1-C2-C12 | 121.5 |
| C3-C2-C12 | 116.3 |
| C2-C3-C4 | 126.2 |
| C3-C4-C5 | 126.8 |
| C4-C5-C6 | 110.4 |
| C5-C6-C7 | 121.5 |
| C5-C6-C11 | 119.7 |
| C7-C6-C11 | 118.8 |
| C6-C7-C8 | 120.7 |
| C7-C8-C9 | 120.1 |
| C8-C9-C10 | 119.6 |
| C9-C10-C11 | 120.1 |
| C10-C11-C6 | 120.7 |

NC[C@H](CC(N)=O)Cc1ccccc1

| bond | length (Å) |
| --- | --- |
| N1-C2 | 1.468 |
| C2-C3 | 1.526 |
| C3-C4 | 1.537 |
| C4-C5 | 1.515 |
| C5-N6 | 1.359 |
| C5=O7 | 1.220 |
| C3-C8 | 1.535 |
| C8-C9 | 1.505 |
| C9:C10 | 1.395 |
| C10:C11 | 1.391 |
| C11:C12 | 1.390 |
| C12:C13 | 1.391 |
| C13:C14 | 1.390 |
| C14:C9 | 1.395 |
| N1-H15 | 1.013 |
| N1-H16 | 1.012 |
| C2-H17 | 1.095 |
| C2-H18 | 1.092 |
| C3-H19 | 1.096 |
| C4-H20 | 1.089 |
| C4-H21 | 1.088 |
| N6-H22 | 1.005 |
| N6-H23 | 1.010 |
| C8-H24 | 1.093 |
| C8-H25 | 1.091 |
| C10-H26 | 1.083 |
| C11-H27 | 1.081 |
| C12-H28 | 1.081 |
| C13-H29 | 1.081 |
| C14-H30 | 1.084 |

| angle | value (degrees) |
| --- | --- |
| N1-C2-C3 | 111.8 |
| C2-C3-C4 | 112.9 |
| C2-C3-C8 | 109.2 |
| C4-C3-C8 | 112.2 |
| C3-C4-C5 | 112.5 |
| C4-C5-N6 | 114.4 |
| C4-C5-O7 | 122.7 |
| N6-C5-O7 | 122.8 |
| C3-C8-C9 | 113.1 |
| C8-C9-C10 | 120.8 |
| C8-C9-C14 | 120.4 |
| C10-C9-C14 | 118.8 |
| C9-C10-C11 | 120.5 |
| C10-C11-C12 | 120.3 |

CC(=O)N[C@H](Cc1cccc2cccc(C(C)=O)c12)C1CCCC1

| bond | length (Å) |
| --- | --- |
| C1-C2 | 1.508 |
| C2=O3 | 1.221 |
| C2-N4 | 1.360 |
| N4-C5 | 1.454 |
| C5-C6 | 1.536 |
| C6-C7 | 1.510 |
| C7:C8 | 1.380 |
| C8:C9 | 1.407 |
| C9:C10 | 1.365 |
| C10:C11 | 1.416 |
| C11:C12 | 1.417 |
| C12:C13 | 1.366 |
| C13:C14 | 1.406 |
| C14:C15 | 1.379 |
| C15-C16 | 1.497 |
| C16-C17 | 1.511 |
| C16=O18 | 1.216 |
| C15:C19 | 1.437 |
| C5-C20 | 1.522 |
| C20-C21 | 1.536 |
| C21-C22 | 1.546 |
| C22-C23 | 1.542 |
| C23-C24 | 1.527 |
| C19:C7 | 1.438 |
| C24-C20 | 1.527 |
| C19:C11 | 1.428 |
| C1-H25 | 1.088 |
| C1-H26 | 1.086 |
| C1-H27 | 1.090 |
| N4-H28 | 1.006 |
| C5-H29 | 1.089 |
| C6-H30 | 1.087 |
| C6-H31 | 1.093 |
| C8-H32 | 1.083 |
| C9-H33 | 1.081 |
| C10-H34 | 1.082 |
| C12-H35 | 1.082 |
| C13-H36 | 1.080 |
| C14-H37 | 1.080 |
| C17-H38 | 1.089 |
| C17-H39 | 1.087 |
| C17-H40 | 1.091 |
| C20-H41 | 1.097 |
| C21-H42 | 1.089 |
| C21-H43 | 1.093 |
| C22-H44 | 1.089 |
| C22-H45 | 1.089 |
| C23-H46 | 1.091 |
| C23-H47 | 1.089 |
| C24-H48 | 1.089 |
| C24-H49 | 1.094 |

| angle | value (degrees) |
| --- | --- |
| C1-C2-O3 | 122.0 |
| C1-C2-N4 | 115.2 |
| O3-C2-N4 | 122.8 |
| C2-N4-C5 | 121.7 |
| N4-C5-C6 | 110.7 |
| N4-C5-C20 | 111.8 |
| C6-C5-C20 | 111.4 |
| C5-C6-C7 | 114.3 |
| C6-C7-C8 | 116.1 |
| C6-C7-C19 | 125.0 |
| C8-C7-C19 | 118.6 |
| C7-C8-C9 | 123.1 |
| C8-C9-C10 | 119.1 |
| C9-C10-C11 | 120.3 |

C[Si](C)(C)OB(O)c1c(N)nnnc1Cl

| bond | length (Å) |
| --- | --- |
| C1-Si2 | 1.854 |
| Si2-C3 | 1.854 |
| Si2-C4 | 1.857 |
| Si2-O5 | 1.678 |
| O5-B6 | 1.360 |
| B6-O7 | 1.357 |
| B6-C8 | 1.580 |
| C8:C9 | 1.416 |
| C9-N10 | 1.339 |
| C9:N11 | 1.358 |
| N11:N12 | 1.300 |
| N12:N13 | 1.327 |
| N13:C14 | 1.328 |
| C14-Cl15 | 1.740 |
| C14:C8 | 1.387 |
| C1-H16 | 1.091 |
| C1-H17 | 1.091 |
| C1-H18 | 1.090 |
| C3-H19 | 1.091 |
| C3-H20 | 1.091 |
| C3-H21 | 1.089 |
| C4-H22 | 1.091 |
| C4-H23 | 1.091 |
| C4-H24 | 1.091 |
| O7-H25 | 0.962 |
| N10-H26 | 1.004 |
| N10-H27 | 1.003 |

| angle | value (degrees) |
| --- | --- |
| C1-Si2-C3 | 111.8 |
| C1-Si2-C4 | 111.4 |
| C1-Si2-O5 | 108.9 |
| C3-Si2-C4 | 111.3 |
| C3-Si2-O5 | 109.1 |
| C4-Si2-O5 | 104.1 |
| Si2-O5-B6 | 129.9 |
| O5-B6-O7 | 117.8 |
| O5-B6-C8 | 118.0 |
| O7-B6-C8 | 124.2 |
| B6-C8-C9 | 122.2 |
| B6-C8-C14 | 127.3 |
| C9-C8-C14 | 110.5 |
| C8-C9-N10 | 123.7 |

FC(F)(F)[C@H](Cl)CS

| bond | length (Å) |
| --- | --- |
| F1-C2 | 1.340 |
| C2-F3 | 1.332 |
| C2-F4 | 1.329 |
| C2-C5 | 1.521 |
| C5-Cl6 | 1.775 |
| C5-C7 | 1.519 |
| C7-S8 | 1.805 |
| C5-H9 | 1.087 |
| C7-H10 | 1.087 |
| C7-H11 | 1.089 |
| S8-H12 | 1.337 |

| angle | value (degrees) |
| --- | --- |
| F1-C2-F3 | 107.6 |
| F1-C2-F4 | 107.5 |
| F1-C2-C5 | 109.2 |
| F3-C2-F4 | 108.1 |
| F3-C2-C5 | 112.3 |
| F4-C2-C5 | 112.0 |
| C2-C5-Cl6 | 108.7 |
| C2-C5-C7 | 111.3 |
| Cl6-C5-C7 | 111.1 |
| C5-C7-S8 | 113.4 |